Tautomeric equilibria, computed (isolated molecules, 298.15 K, ±0.013 to 0.04 eV)

{"tautomer_a": "CC(C)COC(O)C(=O)CO", "tautomer_b": "CC(C)COC(=O)C(O)CO", "delta_h_a_to_b_ev": -0.695, "delta_g_a_to_b_ev": -0.668}
{"tautomer_a": "CC(C)COC(O)C(O)=CO", "tautomer_b": "CC(C)COC(=O)C(O)CO", "delta_h_a_to_b_ev": -1.018, "delta_g_a_to_b_ev": -1.011}
{"tautomer_a": "CC(C)COC(O)=C(O)CO", "tautomer_b": "CC(C)COC(=O)C(O)CO", "delta_h_a_to_b_ev": -1.195, "delta_g_a_to_b_ev": -1.183}
{"tautomer_a": "CC(C)COC(O)C(O)C=O", "tautomer_b": "CC(C)COC(=O)C(O)CO", "delta_h_a_to_b_ev": -0.708, "delta_g_a_to_b_ev": -0.709}
{"tautomer_a": "O=S(=O)(NC=[N+]([O-])O)c1cccc(CO)c1", "tautomer_b": "O=[N+]([O-])CNS(=O)(=O)c1cccc(CO)c1", "delta_h_a_to_b_ev": -0.599, "delta_g_a_to_b_ev": -0.543}
{"tautomer_a": "C=CC(N)=C(O)OCO", "tautomer_b": "C=CC(N)C(=O)OCO", "delta_h_a_to_b_ev": -0.820, "delta_g_a_to_b_ev": -0.805}
{"tautomer_a": "C=CC(=N)C(O)OCO", "tautomer_b": "C=CC(N)C(=O)OCO", "delta_h_a_to_b_ev": -0.709, "delta_g_a_to_b_ev": -0.728}
{"tautomer_a": "COP(=O)(OC)OCC=CC=CO", "tautomer_b": "COP(=O)(OC)OCC=CCC=O", "delta_h_a_to_b_ev": -0.172, "delta_g_a_to_b_ev": -0.165}
{"tautomer_a": "O=c1[nH]ncs1", "tautomer_b": "Oc1nncs1", "delta_h_a_to_b_ev": 0.510, "delta_g_a_to_b_ev": 0.517}
{"tautomer_a": "C=C(O)COc1cnc2occ(Cl)c2c1S(N)(=O)=O", "tautomer_b": "CC(=O)COc1cnc2occ(Cl)c2c1S(N)(=O)=O", "delta_h_a_to_b_ev": -0.421, "delta_g_a_to_b_ev": -0.476}
{"tautomer_a": "CC(O)=COc1cnc2occ(Cl)c2c1S(N)(=O)=O", "tautomer_b": "CC(=O)COc1cnc2occ(Cl)c2c1S(N)(=O)=O", "delta_h_a_to_b_ev": -0.379, "delta_g_a_to_b_ev": -0.396}
{"tautomer_a": "C=COC(O)=Cc1ccc(C#N)cc1", "tautomer_b": "C=COC(=O)Cc1ccc(C#N)cc1", "delta_h_a_to_b_ev": -0.860, "delta_g_a_to_b_ev": -0.872}
{"tautomer_a": "C=C(O)OC(F)N=C(O)c1ccccc1", "tautomer_b": "CC(=O)OC(F)NC(=O)c1ccccc1", "delta_h_a_to_b_ev": -1.618, "delta_g_a_to_b_ev": -1.645}
{"tautomer_a": "CC(=O)OC(F)N=C(O)c1ccccc1", "tautomer_b": "CC(=O)OC(F)NC(=O)c1ccccc1", "delta_h_a_to_b_ev": -0.509, "delta_g_a_to_b_ev": -0.514}
{"tautomer_a": "C=C(O)OC(F)NC(=O)c1ccccc1", "tautomer_b": "CC(=O)OC(F)NC(=O)c1ccccc1", "delta_h_a_to_b_ev": -1.015, "delta_g_a_to_b_ev": -1.063}